Vibrations of CC(C)CSCc1ccc([N+](=O)[O-])cc1, C11H15NO2S, computed (isolated molecules, harmonic):

Frequencies (harmonic, cm-1): 19, 30, 42, 60, 69, 106, 140, 213, 224, 234, 243, 288, 314, 339, 355, 398, 408, 418, 430, 502, 529, 635, 640, 698, 719, 753, 780, 812, 820, 850, 856, 871, 874, 919, 932, 970, 977, 984, 997, 1035, 1104, 1118, 1133, 1142, 1173, 1197, 1204, 1227, 1250, 1270, 1287, 1332, 1348, 1360, 1374, 1386, 1405, 1421, 1444, 1461, 1479, 1496, 1499, 1510, 1518, 1533, 1584, 1648, 1655, 3023, 3027, 3030, 3038, 3061, 3089, 3100, 3105, 3112, 3113, 3123, 3184, 3191, 3233, 3235
Zero-point energy: 154.0 kcal/mol
Entropy at 298.15 K (vibrations below 60 cm^-1 counted as 60): 524.2 J/(mol K)
Rotational constants (GHz): 1.028, 0.259, 0.227